**Geometry of CS(=O)(=O)[C@H](COC(N)=O)[C@@H]1C[C@@H]1C#Cc1nnon1, C10H12N4O5S (computed, gas phase, Å, at the energy minimum)**

Rotational constants (GHz): 0.560, 0.188, 0.179

32
CS(=O)(=O)[C@H](COC(N)=O)[C@@H]1C[C@@H]1C#Cc1nnon1
C 0.0347 -0.8630 1.8960
C -0.2053 -1.0993 -0.7155
H 0.2956 -2.6832 0.6920
H -3.0343 -2.2436 -0.2986
O -0.9061 -3.4630 -1.5987
H 3.6400 0.9068 0.6666
C -0.1873 -1.7161 0.6562
O -1.1083 -1.5229 -3.1365
H 1.5619 -2.0802 -1.4801
H 3.0797 2.4719 0.2354
N 3.1644 1.4965 0.0095
H -3.5057 -2.3296 -2.0176
S -1.2313 -2.0825 -1.8228
C 0.2374 3.1349 1.2961
N -0.8673 3.9217 1.0023
C 0.1177 0.5611 1.7606
O 2.1324 -0.3907 -0.5556
H 0.6608 -1.2945 2.6628
H -2.1008 -0.8376 1.3634
C -2.8909 -1.8129 -1.2835
H -1.5887 -2.3435 2.2626
N 1.3396 3.8313 1.2432
H -0.6241 -0.0909 -0.7097
O 1.3231 1.5770 -1.3359
N -0.4505 5.0778 0.7717
O 0.9386 5.0780 0.9118
C 2.1285 0.9601 -0.6809
C -1.3034 -1.5136 1.6349
C 1.1787 -1.0678 -1.3726
C 0.1639 1.7550 1.5877
H -3.1055 -0.7478 -1.3001
H 1.1124 -0.5894 -2.3448